Computed isomers (gas phase, 298.15 K):

C11H9N7O2 (±1.3 kJ/mol):

isomer: enthalpy above the lowest of these (kJ/mol)
CO/N=C(\C#Cn1cncn1)c1nccc(C(N)=O)n1: 0
CO/N=C(/C#Cn1cncn1)c1nccc(C(N)=O)n1: 20

C12H18N4O6S2 (±4 kJ/mol):

C[C@]1(S(C)(=O)=O)C[C@H](C(=O)Oc2ccnnc2)N[C@H](S(N)(=O)=O)C1: 0
CS[C@]1(S(=O)(=O)c2nonc2C(=O)OCNC(C)=O)CN[C@H](C)C1: 118

C3H4F3NOS (±0.8 kJ/mol):

FC(F)(F)O/C=N\CS: 0
FC(F)(F)O/C=N/CS: 1

C10H20NO2PS (±1 kJ/mol):

CP(C)[C@]1(O[C@H]2COCSC2)CCCN1: 0
CP(C)[C@]1(O[C@@H]2COCSC2)CCCN1: 4